Bond lengths and angles (computed, isolated molecules, atoms numbered as in the SMILES, hydrogens last):

CC(C)(C)[C@@H]1CCC[C@@H]2C[C@H](Cl)CC[C@@H]21:

| bond | length (Å) |
| --- | --- |
| C1-C2 | 1.531 |
| C2-C3 | 1.533 |
| C2-C4 | 1.529 |
| C2-C5 | 1.555 |
| C5-C6 | 1.532 |
| C6-C7 | 1.525 |
| C7-C8 | 1.523 |
| C8-C9 | 1.528 |
| C9-C10 | 1.546 |
| C10-C11 | 1.520 |
| C11-Cl12 | 1.796 |
| C11-C13 | 1.512 |
| C13-C14 | 1.540 |
| C14-C15 | 1.541 |
| C15-C5 | 1.544 |
| C15-C9 | 1.539 |

| angle | value (degrees) |
| --- | --- |
| C1-C2-C3 | 107.7 |
| C1-C2-C4 | 109.0 |
| C1-C2-C5 | 113.7 |
| C3-C2-C4 | 107.2 |
| C3-C2-C5 | 108.4 |
| C4-C2-C5 | 110.5 |
| C2-C5-C6 | 113.6 |
| C2-C5-C15 | 116.8 |
| C6-C5-C15 | 110.3 |
| C5-C6-C7 | 111.3 |
| C6-C7-C8 | 111.2 |
| C7-C8-C9 | 110.8 |
| C8-C9-C10 | 112.5 |
| C8-C9-C15 | 110.9 |

C=C(C)CC(=O)O[C@@H](C)Cc1ccccc1:

| bond | length (Å) |
| --- | --- |
| C1=C2 | 1.333 |
| C2-C3 | 1.498 |
| C2-C4 | 1.507 |
| C4-C5 | 1.511 |
| C5=O6 | 1.205 |
| C5-O7 | 1.342 |
| O7-C8 | 1.444 |
| C8-C9 | 1.512 |
| C8-C10 | 1.520 |
| C10-C11 | 1.504 |
| C11:C12 | 1.393 |
| C12:C13 | 1.391 |
| C13:C14 | 1.390 |
| C14:C15 | 1.391 |
| C15:C16 | 1.390 |
| C16:C11 | 1.395 |

| angle | value (degrees) |
| --- | --- |
| C1-C2-C3 | 122.8 |
| C1-C2-C4 | 121.3 |
| C3-C2-C4 | 115.9 |
| C2-C4-C5 | 112.1 |
| C4-C5-O6 | 125.2 |
| C4-C5-O7 | 110.7 |
| O6-C5-O7 | 124.1 |
| C5-O7-C8 | 116.5 |
| O7-C8-C9 | 109.6 |
| O7-C8-C10 | 105.7 |
| C9-C8-C10 | 113.2 |
| C8-C10-C11 | 112.4 |
| C10-C11-C12 | 121.0 |
| C10-C11-C16 | 120.3 |